# Bond strengths, computed (gas phase, 298.15 K, ±0.5 kcal/mol)

## O=C(NCF)OCS

bond: radicals formed, bond dissociation enthalpy (kcal/mol)
C-S: [CH2]OC(=O)NCF + sulfanyl radical ([SH]), 75.0
C-O: [O]C(=O)NCF + [CH2]S, 84.7
S-H: O=C(NCF)OC[S] + hydrogen atom ([H]), 88.0
C-H: O=C(NCF)O[CH]S + hydrogen atom ([H]), 97.6
C-H: O=C(N[CH]F)OCS + hydrogen atom ([H]), 100.0
C-O: O=[C]NCF + [O]CS, 100.4
C-N: O=[C]OCS + [NH]CF, 102.4
C-N: [NH]C(=O)OCS + [CH2]F, 102.6
C-F: [CH2]NC(=O)OCS + fluorine atom ([F]), 110.3
N-H: O=C([N]CF)OCS + hydrogen atom ([H]), 111.2

## O=C(NCO)OCCO

C-C: [CH2]OC(=O)NCO + [CH2]O, 87.1
C-O: [O]C(=O)NCO + [CH2]CO, 91.4
C-O: [CH2]NC(=O)OCCO + hydroxyl radical ([OH]), 92.5
C-H: O=C(N[CH]O)OCCO + hydrogen atom ([H]), 94.6
C-H: O=C(NCO)OC[CH]O + hydrogen atom ([H]), 94.9
C-O: [CH2]COC(=O)NCO + hydroxyl radical ([OH]), 95.3
C-N: [NH]C(=O)OCCO + [CH2]O, 98.5
C-H: O=C(NCO)O[CH]CO + hydrogen atom ([H]), 98.9
C-O: O=[C]NCO + [O]CCO, 100.4
C-N: O=[C]OCCO + [NH]CO, 102.8
O-H: [O]CCOC(=O)NCO + hydrogen atom ([H]), 106.4
O-H: [O]CNC(=O)OCCO + hydrogen atom ([H]), 106.8
N-H: O=C([N]CO)OCCO + hydrogen atom ([H]), 108.9

## O=C(NCO)OCCl

C-Cl: [CH2]OC(=O)NCO + chlorine atom ([Cl]), 80.9
C-O: [O]C(=O)NCO + [CH2]Cl, 85.9
C-O: [CH2]NC(=O)OCCl + hydroxyl radical ([OH]), 92.8
C-H: O=C(N[CH]O)OCCl + hydrogen atom ([H]), 94.7
C-O: O=[C]NCO + [O]CCl, 95.7
C-H: O=C(NCO)O[CH]Cl + hydrogen atom ([H]), 97.0
C-N: [NH]C(=O)OCCl + [CH2]O, 97.5
C-N: O=[C]OCCl + [NH]CO, 102.3
O-H: [O]CNC(=O)OCCl + hydrogen atom ([H]), 105.6
N-H: O=C([N]CO)OCCl + hydrogen atom ([H]), 110.1

## O=C(NCO)OCO

C-O: [CH2]NC(=O)OCO + hydroxyl radical ([OH]), 93.3
C-H: O=C(N[CH]O)OCO + hydrogen atom ([H]), 94.6
C-O: [O]C(=O)NCO + [CH2]O, 95.0
C-H: O=C(NCO)O[CH]O + hydrogen atom ([H]), 98.2
C-N: [NH]C(=O)OCO + [CH2]O, 99.5
C-O: O=[C]NCO + [O]CO, 100.5
C-O: [CH2]OC(=O)NCO + hydroxyl radical ([OH]), 101.3
C-N: O=[C]OCO + [NH]CO, 104.5
O-H: [O]CNC(=O)OCO + hydrogen atom ([H]), 107.5
O-H: [O]COC(=O)NCO + hydrogen atom ([H]), 107.6
N-H: O=C([N]CO)OCO + hydrogen atom ([H]), 110.2

## O=C(NCO)OCS

C-S: [CH2]OC(=O)NCO + sulfanyl radical ([SH]), 74.8
C-O: [O]C(=O)NCO + [CH2]S, 84.7
S-H: O=C(NCO)OC[S] + hydrogen atom ([H]), 87.9
C-O: [CH2]NC(=O)OCS + hydroxyl radical ([OH]), 93.3
C-H: O=C(NCO)O[CH]S + hydrogen atom ([H]), 97.1
C-N: [NH]C(=O)OCS + [CH2]O, 99.0
C-H: O=C(N[CH]O)OCS + hydrogen atom ([H]), 99.2
C-O: O=[C]NCO + [O]CS, 100.4
C-N: O=[C]OCS + [NH]CO, 103.9
O-H: [O]CNC(=O)OCS + hydrogen atom ([H]), 107.5
N-H: O=C([N]CO)OCS + hydrogen atom ([H]), 109.8

## O=C(NCS)OCBr

C-Br: [CH2]OC(=O)NCS + bromine atom ([Br]), 68.5
C-S: [CH2]NC(=O)OCBr + sulfanyl radical ([SH]), 69.5
C-O: [O]C(=O)NCS + [CH2]Br, 88.3
S-H: O=C(NC[S])OCBr + hydrogen atom ([H]), 88.6
C-N: [NH]C(=O)OCBr + [CH2]S, 92.2
C-H: O=C(N[CH]S)OCBr + hydrogen atom ([H]), 92.7
C-O: O=[C]NCS + [O]CBr, 97.3
C-H: O=C(NCS)O[CH]Br + hydrogen atom ([H]), 99.7
C-N: O=[C]OCBr + [NH]CS, 103.2
N-H: O=C([N]CS)OCBr + hydrogen atom ([H]), 108.9